Reaction enthalpies from bond strengths, calculated (gas phase, 298.15 K, bond dissociation enthalpies in kJ/mol, from a machine-learned potential, ±2 kJ/mol)

NC(O)Cc1ccccc1 + CCl → C + NC(O)(Cl)Cc1ccccc1: ΔH -46.1 kJ/mol
  broken: H-C in NC(O)Cc1ccccc1 393.2, C-Cl in CCl 349.7
  formed: H-C in C 438.0, C-Cl in NC(O)(Cl)Cc1ccccc1 351.0

NC(O)Cc1cccs1 + ClCl → OC(Cl)Cc1cccs1 + NCl: ΔH 7.9 kJ/mol
  broken: C-N in NC(O)Cc1cccs1 373.8, Cl-Cl in ClCl 242.0
  formed: C-Cl in OC(Cl)Cc1cccs1 351.5, N-Cl in NCl 256.4

NC(S)CC(=O)O + N → NCC(N)S + O=CO: ΔH 63.2 kJ/mol
  broken: C-C in NC(S)CC(=O)O 388.7, N-H in N 448.6
  formed: C-N in NCC(N)S 362.5, C-H in O=CO 411.6

NC(S)Cc1cccs1 + S → NS + SCCc1cccs1: ΔH 53.4 kJ/mol
  broken: N-C in NC(S)Cc1cccs1 344.5, S-H in S 380.5
  formed: N-S in NS 278.6, C-H in SCCc1cccs1 393.0

NCC(N)CBr + N → NCBr + NCCN: ΔH 38.3 kJ/mol
  broken: C-C in NCC(N)CBr 347.0, N-H in N 448.6
  formed: C-N in NCBr 377.2, C-H in NCCN 380.1

NCC(N)CC1CCC1 + BrBr → NCBr + NC(Br)CC1CCC1: ΔH -67.4 kJ/mol
  broken: C-C in NCC(N)CC1CCC1 318.0, Br-Br in BrBr 192.5
  formed: C-Br in NCBr 285.1, C-Br in NC(Br)CC1CCC1 292.8

NCC(N)CO + BrBr → NCC(N)Br + OCBr: ΔH -46.1 kJ/mol
  broken: C-C in NCC(N)CO 340.8, Br-Br in BrBr 192.5
  formed: C-Br in NCC(N)Br 291.9, C-Br in OCBr 287.5

NCC(N)COC(F)(F)F + Cl → FC(F)(F)OCCl + NCCN: ΔH 58.4 kJ/mol
  broken: C-C in NCC(N)COC(F)(F)F 350.2, Cl-H in Cl 431.1
  formed: C-Cl in FC(F)(F)OCCl 342.8, C-H in NCCN 380.1